# Bond dissociation enthalpy by substituent (calculated, gas phase, 298.15 K, ±1.9 kJ/mol)

substituent	molecule	product	bond dissociation enthalpy (kJ/mol)
bromo	CC(Br)CCO	[CH2]C(Br)CCO + [H]	417.5
tert-butyl	CC(CCO)C(C)(C)C	[CH2]C(CCO)C(C)(C)C + [H]	418.4
methylthio	CSC(C)CCO	[CH2]C(CCO)SC + [H]	420.6
isopropyl	CC(C)C(C)CCO	[CH2]C(CCO)C(C)C + [H]	420.7
mercapto	CC(S)CCO	[CH2]C(S)CCO + [H]	421.9
carbamoyl	CC(CCO)C(N)=O	[CH2]C(CCO)C(N)=O + [H]	422.6
ethyl	CCC(C)CCO	[CH2]C(CC)CCO + [H]	422.9
methylsulfonyl	CC(CCO)S(C)(=O)=O	[CH2]C(CCO)S(C)(=O)=O + [H]	423.1
methyl	CC(C)CCO	[CH2]C(C)CCO + [H]	423.7
hydroxymethyl	CC(CO)CCO	[CH2]C(CO)CCO + [H]	424.2
phenyl	CC(CCO)c1ccccc1	[CH2]C(CCO)c1ccccc1 + [H]	424.3
acetyl	CC(=O)C(C)CCO	[CH2]C(CCO)C(C)=O + [H]	424.4
formyl	CC(C=O)CCO	[CH2]C(C=O)CCO + [H]	425.2
cyclopropyl	CC(CCO)C1CC1	[CH2]C(CCO)C1CC1 + [H]	425.3
aminomethyl	CC(CN)CCO	[CH2]C(CN)CCO + [H]	425.3
chloro	CC(Cl)CCO	[CH2]C(Cl)CCO + [H]	425.3
benzyl	CC(CCO)Cc1ccccc1	[CH2]C(CCO)Cc1ccccc1 + [H]	425.5
methoxy	COC(C)CCO	[CH2]C(CCO)OC + [H]	426.5
dimethylamino	CC(CCO)N(C)C	[CH2]C(CCO)N(C)C + [H]	426.6
methoxycarbonyl	COC(=O)C(C)CCO	[CH2]C(CCO)C(=O)OC + [H]	426.8
carboxy	CC(CCO)C(=O)O	[CH2]C(CCO)C(=O)O + [H]	427.0
acetamido	CC(=O)NC(C)CCO	[CH2]C(CCO)NC(C)=O + [H]	427.0
vinyl	C=CC(C)CCO	[CH2]C(C=C)CCO + [H]	427.2
amino	CC(N)CCO	[CH2]C(N)CCO + [H]	427.5
trifluoromethyl	CC(CCO)C(F)(F)F	[CH2]C(CCO)C(F)(F)F + [H]	429.0
peroxycarboxy	CC(CCO)C(=O)OO	[CH2]C(CCO)C(=O)OO + [H]	429.1
ethynyl	C#CC(C)CCO	C#CC([CH2])CCO + [H]	429.5
hydroxy	CC(O)CCO	[CH2]C(O)CCO + [H]	429.8
cyano	CC(C#N)CCO	[CH2]C(C#N)CCO + [H]	431.0
nitro	CC(CCO)[N+](=O)[O-]	[CH2]C(CCO)[N+](=O)[O-] + [H]	431.2
methylperoxy	COOC(C)CCO	[CH2]C(CCO)OOC + [H]	431.5
acetoxy	CC(=O)OC(C)CCO	[CH2]C(CCO)OC(C)=O + [H]	431.7
fluoro	CC(F)CCO	[CH2]C(F)CCO + [H]	432.8

substituent	molecule	product	bond dissociation enthalpy (kJ/mol)
2-thienyl	NCC(Cl)c1cccs1	[CH2]N + Cl[CH]c1cccs1	287.7
dimethylphosphino	CP(C)C(Cl)CN	CP(C)[CH]Cl + [CH2]N	328.0
methyl	CC(Cl)CN	C[CH]Cl + [CH2]N	342.7
H	NCCCl	[CH2]N + [CH2]Cl	344.2
methoxymethyl	COCC(Cl)CN	COC[CH]Cl + [CH2]N	348.0
methoxy	COC(Cl)CN	CO[CH]Cl + [CH2]N	348.1
hydroxy	NCC(O)Cl	[CH2]N + O[CH]Cl	354.4
trifluoromethoxy	NCC(Cl)OC(F)(F)F	[CH2]N + FC(F)(F)O[CH]Cl	358.8

substituent	molecule	product	bond dissociation enthalpy (kJ/mol)
vinyl	C=CCC(O)COC(C)=O	[CH2]C=C + CC(=O)OC[CH]O	286.8
phenyl	CC(=O)OCC(O)Cc1ccccc1	CC(=O)OC[CH]O + [CH2]c1ccccc1	300.1
ethynyl	C#CCC(O)COC(C)=O	C#C[CH2] + CC(=O)OC[CH]O	304.0
dimethylamino	CC(=O)OCC(O)CN(C)C	CC(=O)OC[CH]O + [CH2]N(C)C	315.2
methylthio	CSCC(O)COC(C)=O	[CH2]SC + CC(=O)OC[CH]O	315.8
amino	CC(=O)OCC(O)CN	CC(=O)OC[CH]O + [CH2]N	320.1
formyl	CC(=O)OCC(O)CC=O	CC(=O)OC[CH]O + [CH2]C=O	320.5
cyano	CC(=O)OCC(O)CC#N	CC(=O)OC[CH]O + [CH2]C#N	321.7
mercapto	CC(=O)OCC(O)CS	CC(=O)OC[CH]O + [CH2]S	327.6
acetamido	CC(=O)NCC(O)COC(C)=O	[CH2]NC(C)=O + CC(=O)OC[CH]O	330.5
acetyl	CC(=O)CC(O)COC(C)=O	[CH2]C(C)=O + CC(=O)OC[CH]O	331.9
carboxy	CC(=O)OCC(O)CC(=O)O	CC(=O)OC[CH]O + [CH2]C(=O)O	333.9
cyclopropyl	CC(=O)OCC(O)CC1CC1	CC(=O)OC[CH]O + [CH2]C1CC1	335.4
methoxy	COCC(O)COC(C)=O	[CH2]OC + CC(=O)OC[CH]O	335.8
methoxycarbonyl	COC(=O)CC(O)COC(C)=O	[CH2]C(=O)OC + CC(=O)OC[CH]O	336.4
tert-butyl	CC(=O)OCC(O)CC(C)(C)C	CC(=O)OC[CH]O + [CH2]C(C)(C)C	341.4
chloro	CC(=O)OCC(O)CCl	CC(=O)OC[CH]O + [CH2]Cl	343.4
acetoxy	CC(=O)OCC(O)COC(C)=O	[CH2]OC(C)=O + CC(=O)OC[CH]O	344.2
methyl	CCC(O)COC(C)=O	[CH2]C + CC(=O)OC[CH]O	344.9
ethyl	CCCC(O)COC(C)=O	[CH2]CC + CC(=O)OC[CH]O	346.2
nitro	CC(=O)OCC(O)C[N+](=O)[O-]	CC(=O)OC[CH]O + [CH2][N+](=O)[O-]	346.4
isopropyl	CC(=O)OCC(O)CC(C)C	CC(=O)OC[CH]O + [CH2]C(C)C	346.6
hydroxy	CC(=O)OCC(O)CO	CC(=O)OC[CH]O + [CH2]O	348.1
bromo	CC(=O)OCC(O)CBr	CC(=O)OC[CH]O + [CH2]Br	348.3
carbamoyl	CC(=O)OCC(O)CC(N)=O	CC(=O)OC[CH]O + [CH2]C(N)=O	348.8
H	CC(=O)OCC(C)O	CC(=O)OC[CH]O + [CH3]	349.4
benzyl	CC(=O)OCC(O)CCc1ccccc1	CC(=O)OC[CH]O + [CH2]Cc1ccccc1	351.9
aminomethyl	CC(=O)OCC(O)CCN	CC(=O)OC[CH]O + [CH2]CN	352.9
trifluoromethyl	CC(=O)OCC(O)CC(F)(F)F	CC(=O)OC[CH]O + [CH2]C(F)(F)F	354.5
fluoro	CC(=O)OCC(O)CF	CC(=O)OC[CH]O + [CH2]F	354.7
hydroxymethyl	CC(=O)OCC(O)CCO	CC(=O)OC[CH]O + [CH2]CO	356.3
methylsulfonyl	CC(=O)OCC(O)CS(C)(=O)=O	CC(=O)OC[CH]O + [CH2]S(C)(=O)=O	363.1